Proton affinities (calculated, gas phase, 298.15 K, ±1.8 kJ/mol):

**N#CCOO**

{"ion_formed": "[NH+]#CCOO", "atom": "N", "proton_affinity_kj_per_mol": 762.9}
{"ion_formed": "N#CCO[OH2+]", "atom": "O", "proton_affinity_kj_per_mol": 657.6}
{"ion_formed": "N#CC[OH+]O", "atom": "O", "proton_affinity_kj_per_mol": 653.2}

**N#Cc1ccc(COO)cc1**

{"ion_formed": "[NH+]#Cc1ccc(COO)cc1", "atom": "N", "proton_affinity_kj_per_mol": 822.9}
{"ion_formed": "N#Cc1ccc(C[OH+]O)cc1", "atom": "O", "proton_affinity_kj_per_mol": 738.4}
{"ion_formed": "N#Cc1ccc(CO[OH2+])cc1", "atom": "O", "proton_affinity_kj_per_mol": 713.2}

**NC(=O)COO**

{"ion_formed": "NC(=[OH+])COO", "atom": "O", "proton_affinity_kj_per_mol": 863.7}